# Bond strengths, calculated (isolated molecules, 298.15 K, ±0.02 eV)

## OB(O)n1nnnc1Cl

bond: radicals formed, bond dissociation enthalpy (eV)
- B-O: hydroxyl radical ([OH]) + O[B]n1nnnc1Cl, 6.315
- B-N: O[B]O + ClC1=NN=N[N]1, 5.298
- C-Cl: OB(O)n1[c]nnn1 + chlorine atom ([Cl]), 4.020
- O-H: [O]B(O)n1nnnc1Cl + hydrogen atom ([H]), 4.986

## CC(=O)Nc1nnn[nH]1

- C-C: methyl radical ([CH3]) + O=[C]Nc1nnn[nH]1, 4.036
- C-N: acetyl radical (C[C]=O) + [NH]c1nnn[nH]1, 3.864
- C-N: CC([NH])=O + [c]1nnn[nH]1, 5.365
- C-H: [CH2]C(=O)Nc1nnn[nH]1 + hydrogen atom ([H]), 4.258
- N-H: CC(=O)[N]c1nnn[nH]1 + hydrogen atom ([H]), 4.496
- N-H: CC(=O)NC1=NN=N[N]1 + hydrogen atom ([H]), 4.485